**Tautomeric equilibria, calculated (isolated molecules, 298.15 K, ±1.4 kJ/mol)**

tautomer A: tautomer B; ΔH (A to B) (kJ/mol); ΔG (A to B) (kJ/mol); B at equilibrium (%)
O=[N+]([O-])CC=CCF: [O-][N+](O)=CC=CCF; 24.2; 26.7; <1
CN(C)C=NO: CN(C)CN=O; 88.4; 89.5; <1